Conformers, computed (gas phase, atoms numbered as in the SMILES, hydrogens last, from a machine-learned potential, ±0.4 kJ/mol)

**O=C1NC(=O)[C@H](C(F)(F)F)[C@H]1OC(F)(F)F**

conformer,shape,relative energy (kJ/mol)
1,C4-C6-C7-F8 -56°; C6-C11-O12-C13 -137°; C11-O12-C13-F14 64°,0.00
2,C4-C6-C7-F8 64°; C6-C11-O12-C13 -92°; C11-O12-C13-F14 62°,0.61
3,C4-C6-C7-F8 -55°; C6-C11-O12-C13 50°; C11-O12-C13-F14 34°,5.88
4,C4-C6-C7-F8 -174°; C6-C11-O12-C13 78°; C11-O12-C13-F14 -22°,9.82

**O=C1NC(=O)[C@@H](C(F)(F)F)[C@H]1OC(F)(F)F**

conformer,shape,relative energy (kJ/mol)
1,C4-C6-C7-F8 -177°; C6-C11-O12-C13 -103°; C11-O12-C13-F14 174°,0.00
2,C4-C6-C7-F8 -69°; C6-C11-O12-C13 -135°; C11-O12-C13-F14 -61°,5.22
3,C4-C6-C7-F8 -71°; C6-C11-O12-C13 -139°; C11-O12-C13-F14 -59°,5.24
4,C4-C6-C7-F8 -55°; C6-C11-O12-C13 -165°; C11-O12-C13-F14 22°,11.26

**O=C1NC(=O)[C@H](C(F)(F)F)[C@H]1Oc1ccccc1**

conformer,shape,relative energy (kJ/mol)
1,C4-C6-C7-F8 -54°; C6-C11-O12-C13 -148°; C11-O12-C13-C14 153°,0.00
2,C4-C6-C7-F8 -179°; C6-C11-O12-C13 -79°; C11-O12-C13-C14 175°,4.30
3,C4-C6-C7-F8 -56°; C6-C11-O12-C13 54°; C11-O12-C13-C14 83°,6.50
4,C4-C6-C7-F8 -176°; C6-C11-O12-C13 -77°; C11-O12-C13-C14 -64°,8.69

**O=C1NC(=O)[C@H](C(F)(F)F)[C@@H]1c1ccc(F)cc1**

conformer,shape,relative energy (kJ/mol)
1,C4-C6-C7-F8 -62°; C6-C11-C12-C13 -93°,0.00
2,C4-C6-C7-F8 -173°; C6-C11-C12-C13 106°,0.98

**O=C1NC(=O)[C@H](C(F)(F)F)[C@@H]1c1ccccc1**

conformer,shape,relative energy (kJ/mol)
1,C4-C6-C7-F8 177°; C6-C11-C12-C13 -93°,0.00
2,C4-C6-C7-F8 -53°; C6-C11-C12-C13 -73°,0.40

**O=C1NC(=O)[C@H](C(F)F)[C@@H]1Br**

conformer,shape,relative energy (kJ/mol)
1,C4-C6-C7-F8 70°,0.00
2,C4-C6-C7-F8 65°,4.14
3,C4-C6-C7-F8 -178°,6.53